Isomers of C9H16O5S, computed (gas phase, 298.15 K, ±1 kJ/mol)

| isomer | relative enthalpy (kJ/mol) |
| --- | --- |
| CCO[C@@H]1CC[C@H](S(=O)(=O)CC(=O)O)C1 | 0.0 |
| CCO[C@@H]1CC[C@@H](S(=O)(=O)CC(=O)O)C1 | 0.5 |